Computed electron affinities of radicals (isolated molecules, 298.15 K, from a machine-learned potential, ±2 kJ/mol):

radical	anion	electron affinity (kJ/mol)
[O]C1=CC2C=CCC1C2	[O-]C1=CC2C=CCC1C2	159
[O]CC1=CC2C=CCC1C2	[O-]CC1=CC2C=CCC1C2	198